Geometry (computed, gas phase, Å, at the energy minimum)

30
C11H12N4O3
H -1.121 -0.510 2.630
N 2.768 0.823 0.698
O -3.898 -1.122 -3.389
N 1.620 0.344 -1.736
H 3.464 0.955 -2.453
H -1.704 -2.206 -3.474
C -0.616 -1.278 -1.937
H -1.273 0.825 1.521
C 0.871 1.433 2.908
C 0.914 0.164 -0.631
C -0.717 -0.094 1.709
N 3.479 1.009 -0.412
H 2.885 1.530 2.627
O -3.282 -0.088 -1.500
H 1.248 -0.592 2.427
H -1.954 -1.340 0.458
H -1.156 0.492 -0.896
C -3.008 -0.822 -2.421
C -0.489 -0.362 -0.758
C 2.871 0.782 -1.566
H 2.222 2.619 3.807
C 0.753 0.248 1.929
C -0.909 -1.051 0.545
H -4.708 -0.645 -3.167
C 1.497 0.445 0.624
C -1.723 -1.503 -2.655
N 2.133 1.791 3.246
H 0.275 -1.830 -2.213
O -0.120 1.942 3.394
H -0.320 -1.962 0.686

Structure: NC(=O)[C@H]1CC[C@H](/C=C\C(=O)O)c2ncnnc21

44
C13H24FN3O2S
C -0.705 1.553 2.100
H -4.459 0.689 -1.890
H 0.342 -4.670 -0.649
H 3.483 -1.737 -0.633
C -0.357 0.690 -0.293
C 1.601 1.275 1.100
N 3.126 -1.656 -1.578
H 1.602 2.318 0.784
H -1.725 1.169 1.987
O 2.440 0.532 0.205
H 0.239 -0.086 -2.211
C -4.101 0.536 -0.874
H 0.205 -0.282 1.540
C 0.176 0.740 1.143
C -2.727 1.148 -0.758
H -1.039 3.243 0.784
H 1.015 -1.744 0.237
F 1.875 1.767 -1.607
H -1.479 3.522 2.461
H -0.357 0.394 3.759
H -0.698 1.942 4.109
O -2.530 2.332 -0.980
H 2.072 1.202 2.074
H -0.333 1.701 -0.701
H 2.744 -0.161 -2.972
C -0.743 3.046 1.812
H -1.971 -0.684 -0.250
H 1.509 -2.275 -2.720
C 0.578 -0.163 -1.174
H 3.974 0.247 -1.767
C 0.735 -1.654 -0.815
H 1.943 -3.350 -1.399
S -0.821 -2.577 -1.033
H -4.116 -0.527 -0.644
C 1.829 -2.303 -1.675
C 3.019 -0.252 -1.920
H 0.223 3.508 2.012
N -0.195 1.348 3.462
H -1.331 -4.669 -0.079
H -0.084 -3.849 0.875
C -0.415 -4.085 -0.134
C 1.975 0.474 -1.096
H -4.775 1.063 -0.202
N -1.742 0.286 -0.388

Structure: CS[C@H]1CNC[C@]2(F)OC[C@@H]([C@H](C)N)[C@H](NC(C)=O)[C@H]12

44
C13H24FN3O2S
O -2.747 0.079 0.902
H 0.959 -3.038 1.056
C -0.566 -0.746 1.740
C -3.040 1.445 -0.996
C 0.005 -0.513 0.339
C 3.583 0.767 0.633
O 1.529 1.511 1.606
C 1.243 0.509 -3.899
C -1.124 2.207 -2.226
H -2.536 -1.004 2.579
C -2.231 0.341 -0.346
H -4.070 1.104 -1.085
H 3.889 0.218 -0.255
H 1.251 -0.672 3.778
C 0.033 -1.943 2.516
C -2.069 -0.969 1.598
H -0.790 2.505 -3.219
H -0.409 0.159 2.328
N 0.231 -3.169 1.747
C 1.336 -1.607 3.227
F -2.392 -0.808 -1.146
S 0.016 -0.263 -2.827
H 4.093 0.341 1.497
N 1.449 -0.331 0.292
H 1.501 -0.220 -4.664
H 1.933 -0.821 -0.440
H -0.646 1.520 0.369
H 3.882 1.808 0.547
H 2.153 -1.504 2.513
H 1.592 -2.408 3.917
H 0.843 1.396 -4.385
H -2.617 1.039 -2.935
C 2.096 0.708 0.883
H -2.270 -1.915 1.086
H -0.189 -1.402 -0.262
H 2.139 0.770 -3.338
C -0.206 1.119 -1.658
H -1.051 3.088 -1.580
C -0.743 0.660 -0.300
H -0.607 -3.445 1.252
N -2.524 1.823 -2.300
H -3.022 2.313 -0.336
H -0.698 -2.188 3.293
H 0.792 1.536 -1.499

Structure: CS[C@H]1CNC[C@]2(F)OC[C@@H]([C@H](C)N)[C@H](NC(C)=O)[C@@H]12

18
C7H9NO
H -0.004 1.129 2.311
C 0.284 2.491 0.667
C -1.045 -1.993 -1.032
H 0.799 2.528 -0.292
H 0.652 3.307 1.286
H -0.777 2.653 0.481
C 0.007 0.003 0.507
C 0.810 -0.595 -0.456
C -1.304 -0.459 0.635
H -1.484 -2.783 -1.633
C 0.508 1.142 1.348
C 0.277 -1.610 -1.236
H 1.571 1.003 1.550
H 0.578 -2.877 -2.627
N -1.827 -1.431 -0.112
H -1.958 -0.025 1.381
O 1.076 -2.194 -2.172
H 1.838 -0.289 -0.605

Structure: CCc1cncc(O)c1